# Conformers (computed, gas phase, atoms numbered as in the SMILES, hydrogens last, ±0.4 kJ/mol)

## NCCOS(=O)(=O)c1ccccc1

| conformer | shape | energy above the lowest (kJ/mol) |
| --- | --- | --- |
| 1 | H14-N1-C2-C3 -58°; N1-C2-C3-O4 62°; C2-C3-O4-S5 -170°; C3-O4-S5-O6 172°; O4-S5-C8-C9 -76° | 0.00 |
| 2 | H14-N1-C2-C3 -58°; N1-C2-C3-O4 -62°; C2-C3-O4-S5 161°; C3-O4-S5-O6 40°; O4-S5-C8-C9 -71° | 0.62 |
| 3 | H14-N1-C2-C3 -179°; N1-C2-C3-O4 -65°; C2-C3-O4-S5 178°; C3-O4-S5-O6 -171°; O4-S5-C8-C9 -103° | 0.91 |
| 4 | H14-N1-C2-C3 -64°; N1-C2-C3-O4 64°; C2-C3-O4-S5 174°; C3-O4-S5-O6 60°; O4-S5-C8-C9 89° | 5.61 |
| 5 | H14-N1-C2-C3 170°; N1-C2-C3-O4 93°; C2-C3-O4-S5 -86°; C3-O4-S5-O6 -175°; O4-S5-C8-C9 100°; hydrogen bond N1-H···O7 2.08 Å | 6.07 |

## O=CCOS(=O)(=O)c1ccccc1

| conformer | shape | energy above the lowest (kJ/mol) |
| --- | --- | --- |
| 1 | O1-C2-C3-O4 168°; C2-C3-O4-S5 -76°; C3-O4-S5-O6 40°; O4-S5-C8-C9 -74° | 0.00 |
| 2 | O1-C2-C3-O4 -169°; C2-C3-O4-S5 76°; C3-O4-S5-O6 -170°; O4-S5-C8-C9 -102° | 0.01 |
| 3 | O1-C2-C3-O4 2°; C2-C3-O4-S5 89°; C3-O4-S5-O6 105°; O4-S5-C8-C9 -107° | 5.24 |
| 4 | O1-C2-C3-O4 0°; C2-C3-O4-S5 -85°; C3-O4-S5-O6 16°; O4-S5-C8-C9 -88° | 5.37 |
| 5 | O1-C2-C3-O4 -180°; C2-C3-O4-S5 -176°; C3-O4-S5-O6 -66°; O4-S5-C8-C9 -90° | 6.83 |